Geometry and vibrations (calculated, gas phase, Å, at the energy minimum)

CSCNC(=O)Cc1ccco1, C8H11NO2S:

23
C8H11NO2S
C -2.284 -1.759 0.400
S -1.988 -1.117 2.057
C -1.867 0.640 1.648
N -0.765 0.944 0.772
C -0.963 1.229 -0.543
O -2.060 1.429 -1.031
C 0.307 1.338 -1.383
C 1.427 0.482 -0.926
C 2.588 0.726 -0.265
C 3.209 -0.549 -0.049
C 2.374 -1.465 -0.591
O 1.280 -0.859 -1.129
H -1.424 -1.581 -0.243
H -3.171 -1.303 -0.034
H -2.436 -2.831 0.499
H -1.761 1.160 2.597
H -2.774 0.973 1.151
H 0.158 0.656 1.056
H 0.624 2.381 -1.367
H 0.018 1.096 -2.404
H 2.956 1.694 0.024
H 4.146 -0.750 0.438
H 2.407 -2.535 -0.680

Vibrational wavenumbers, cm⁻¹: 26, 42, 62, 68, 81, 122, 182, 221, 269, 312, 326, 365, 435, 546, 609, 610, 633, 680, 716, 752, 764, 785, 828, 844, 881, 899, 918, 956, 970, 983, 1030, 1045, 1100, 1109, 1172, 1191, 1242, 1250, 1274, 1292, 1326, 1334, 1365, 1424, 1457, 1468, 1475, 1492, 1548, 1550, 1643, 1751, 3046, 3074, 3078, 3128, 3137, 3145, 3150, 3256, 3269, 3294, 3601
Zero-point energy: 115.2 kcal/mol
Entropy at 298.15 K (vibrations below 60 cm^-1 counted as 60): 471.7 J/(mol K)
Rotational constants (GHz): 1.192, 0.554, 0.458

C=C[C@H](Cl)C[C@H](C=C)[N+](=O)[O-], C7H10ClNO2:

21
C7H10ClNO2
C -3.178 1.296 -1.227
C -2.578 0.251 -0.663
C -1.148 -0.091 -0.905
Cl -1.061 -1.736 -1.645
C -0.334 -0.073 0.380
C 1.144 -0.376 0.195
C 1.907 -0.276 1.477
C 2.596 -1.296 1.980
N 1.724 0.633 -0.773
O 2.341 0.204 -1.732
O 1.536 1.815 -0.522
H -2.650 1.941 -1.916
H -4.210 1.531 -1.015
H -3.114 -0.398 0.020
H -0.723 0.585 -1.646
H -0.441 0.914 0.833
H -0.737 -0.811 1.074
H 1.300 -1.337 -0.285
H 1.857 0.677 1.989
H 3.119 -1.208 2.921
H 2.652 -2.245 1.463

Vibrational wavenumbers, cm⁻¹: 27, 42, 63, 72, 99, 114, 228, 247, 271, 282, 338, 367, 428, 486, 529, 622, 641, 694, 744, 780, 875, 943, 954, 961, 964, 984, 1012, 1018, 1061, 1125, 1151, 1184, 1218, 1275, 1279, 1314, 1319, 1325, 1355, 1390, 1408, 1464, 1465, 1467, 1612, 1693, 1695, 3057, 3094, 3113, 3140, 3150, 3151, 3166, 3176, 3246, 3247
Zero-point energy: 103.1 kcal/mol
Entropy at 298.15 K (vibrations below 60 cm^-1 counted as 60): 463.1 J/(mol K)
Rotational constants (GHz): 1.283, 0.586, 0.552

C=C[C@H](Cl)C[C@@H](C=C)[N+](=O)[O-], C7H10ClNO2:

21
C7H10ClNO2
C 0.279 -1.732 2.317
C -0.406 -1.861 1.183
C -1.392 -0.848 0.708
Cl -2.978 -1.652 0.438
C -0.980 -0.177 -0.597
C 0.309 0.624 -0.462
C 0.687 1.312 -1.734
C 1.856 1.107 -2.337
N 0.102 1.680 0.603
O -0.826 2.457 0.442
O 0.869 1.681 1.552
H 0.134 -0.879 2.967
H 1.004 -2.473 2.620
H -0.256 -2.718 0.536
H -1.572 -0.103 1.481
H -1.778 0.480 -0.938
H -0.818 -0.938 -1.361
H 1.125 0.016 -0.083
H -0.052 1.984 -2.152
H 2.596 0.441 -1.915
H 2.097 1.598 -3.267

Vibrational wavenumbers, cm⁻¹: 28, 50, 68, 81, 87, 130, 214, 256, 275, 284, 330, 348, 422, 469, 528, 626, 654, 705, 777, 804, 866, 899, 957, 962, 966, 985, 1013, 1018, 1063, 1113, 1145, 1194, 1235, 1261, 1287, 1313, 1319, 1324, 1360, 1379, 1402, 1464, 1465, 1480, 1612, 1691, 1695, 3064, 3093, 3121, 3134, 3149, 3152, 3163, 3180, 3245, 3248
Zero-point energy: 103.2 kcal/mol
Entropy at 298.15 K (vibrations below 60 cm^-1 counted as 60): 462.3 J/(mol K)
Rotational constants (GHz): 1.255, 0.589, 0.549

Nc1cncc(C(F)(F)NC(=O)c2ncns2)c1, C9H7F2N5OS:

25
C9H7F2N5OS
N -0.045 0.929 4.164
C -0.268 0.048 3.111
C 0.001 -1.317 3.246
N -0.232 -2.221 2.298
C -0.756 -1.795 1.149
C -1.065 -0.459 0.922
C -1.646 -0.058 -0.407
F -2.275 1.138 -0.304
F -2.585 -0.955 -0.796
N -0.709 -0.017 -1.484
C 0.409 0.754 -1.475
O 0.777 1.459 -0.559
C 1.187 0.659 -2.741
N 0.841 -0.065 -3.778
C 1.789 0.106 -4.741
N 2.811 0.900 -4.506
S 2.638 1.509 -2.990
C -0.821 0.480 1.909
H 0.650 0.623 4.824
H 0.111 1.883 3.882
H 0.427 -1.689 4.172
H -0.943 -2.544 0.392
H -0.955 -0.489 -2.342
H 1.702 -0.403 -5.687
H -1.043 1.524 1.742

Vibrational wavenumbers, cm⁻¹: 11, 27, 38, 70, 92, 126, 171, 195, 201, 218, 245, 276, 302, 340, 360, 397, 457, 470, 501, 512, 528, 542, 567, 619, 632, 650, 672, 703, 722, 736, 774, 796, 863, 896, 902, 917, 928, 940, 948, 1037, 1087, 1108, 1122, 1147, 1186, 1204, 1205, 1272, 1287, 1296, 1306, 1357, 1366, 1400, 1481, 1513, 1520, 1558, 1628, 1654, 1672, 1763, 3152, 3189, 3208, 3238, 3568, 3593, 3671
Zero-point energy: 106.0 kcal/mol
Entropy at 298.15 K (vibrations below 60 cm^-1 counted as 60): 527.9 J/(mol K)
Rotational constants (GHz): 0.716, 0.210, 0.191

COCCCCc1ccc(OC)cc1, C12H18O2:

32
C12H18O2
C -4.475 0.244 2.958
O -3.725 0.501 1.796
C -2.573 -0.315 1.735
C -1.787 0.035 0.493
C -1.263 1.464 0.513
C -0.461 1.823 -0.740
C 0.770 0.975 -0.907
C 0.851 -0.016 -1.874
C 1.974 -0.838 -1.997
C 3.044 -0.666 -1.126
O 4.183 -1.411 -1.146
C 4.268 -2.415 -2.137
C 2.985 0.331 -0.149
C 1.864 1.134 -0.047
H -4.796 -0.801 3.000
H -5.351 0.886 2.932
H -3.894 0.465 3.860
H -2.869 -1.371 1.723
H -1.959 -0.153 2.631
H -0.954 -0.666 0.403
H -2.427 -0.113 -0.381
H -2.102 2.152 0.620
H -0.628 1.598 1.395
H -0.175 2.876 -0.687
H -1.099 1.712 -1.620
H 0.021 -0.163 -2.554
H 1.994 -1.596 -2.764
H 5.229 -2.898 -1.993
H 4.223 -1.985 -3.139
H 3.471 -3.151 -2.024
H 3.829 0.456 0.514
H 1.834 1.904 0.714

Vibrational wavenumbers, cm⁻¹: 28, 31, 41, 83, 88, 108, 143, 184, 226, 244, 258, 266, 310, 330, 355, 407, 424, 458, 523, 544, 581, 647, 712, 729, 773, 821, 830, 840, 853, 917, 946, 953, 976, 1015, 1032, 1061, 1083, 1093, 1109, 1133, 1170, 1181, 1183, 1195, 1199, 1213, 1221, 1234, 1258, 1276, 1288, 1330, 1335, 1338, 1352, 1374, 1412, 1425, 1453, 1479, 1481, 1482, 1493, 1500, 1502, 1506, 1512, 1518, 1528, 1555, 1629, 1665, 2968, 2991, 3004, 3020, 3022, 3032, 3036, 3044, 3074, 3077, 3086, 3096, 3137, 3156, 3168, 3171, 3203, 3218
Zero-point energy: 175.8 kcal/mol
Entropy at 298.15 K (vibrations below 60 cm^-1 counted as 60): 510.7 J/(mol K)
Rotational constants (GHz): 1.617, 0.239, 0.229

Oc1cc2ccccc2[nH]1, C8H7NO:

17
C8H7NO
O 3.165 -1.454 0.300
C 1.976 -0.864 0.057
C 1.453 -0.257 -1.048
C 0.135 0.176 -0.669
C -0.894 0.847 -1.337
C -2.071 1.117 -0.657
C -2.246 0.726 0.678
C -1.242 0.058 1.364
C -0.065 -0.206 0.676
N 1.086 -0.846 1.094
H 3.688 -1.424 -0.503
H 1.940 -0.133 -1.999
H -0.773 1.152 -2.367
H -2.872 1.637 -1.163
H -3.176 0.947 1.181
H -1.374 -0.246 2.393
H 1.269 -1.232 2.000

Vibrational wavenumbers, cm⁻¹: 135, 230, 263, 292, 315, 362, 440, 490, 504, 584, 616, 661, 676, 722, 751, 768, 835, 855, 905, 938, 979, 1022, 1038, 1132, 1158, 1173, 1190, 1242, 1257, 1318, 1373, 1401, 1499, 1517, 1546, 1615, 1639, 1678, 3180, 3187, 3196, 3208, 3255, 3691, 3862
Zero-point energy: 83.9 kcal/mol
Entropy at 298.15 K (vibrations below 60 cm^-1 counted as 60): 358.6 J/(mol K)
Rotational constants (GHz): 3.882, 1.005, 0.798